## Conformers (calculated, gas phase, atoms numbered as in the SMILES, hydrogens last, machine-learned potential, ±0.4 kJ/mol)

### N[C@H](Cl)[C@H]1NC[C@H]1C#Cc1cncc2ncc(S(N)(=O)=O)nc12

| conformer | shape | relative energy (kJ/mol) |
| --- | --- | --- |
| 1 | H24-N1-C2-Cl3 -55°; N1-C2-C4-N5 -177°; C16-C17-S18-N19 -142°; C17-S18-N19-H35 -71°; hydrogen bond N1-H···N22 2.29 Å; hydrogen bond N19-H···N1 2.02 Å | 0.0 |
| 2 | H24-N1-C2-Cl3 71°; N1-C2-C4-N5 90°; C16-C17-S18-N19 -138°; C17-S18-N19-H35 -107°; hydrogen bond N1-H···O20 2.24 Å; hydrogen bond N19-H···N1 2.09 Å | 0.4 |
| 3 | H24-N1-C2-Cl3 -63°; N1-C2-C4-N5 177°; C16-C17-S18-N19 -136°; C17-S18-N19-H35 -87°; hydrogen bond N1-H···O20 2.16 Å; hydrogen bond N19-H···N1 2.19 Å | 0.8 |
| 4 | H24-N1-C2-Cl3 -160°; N1-C2-C4-N5 -165°; C16-C17-S18-N19 -145°; C17-S18-N19-H35 70°; hydrogen bond N1-H···N22 2.23 Å; hydrogen bond N19-H···N1 2.08 Å | 7.1 |
| 5 | H24-N1-C2-Cl3 67°; N1-C2-C4-N5 84°; C16-C17-S18-N19 -125°; C17-S18-N19-H35 131° | 22.0 |

### N[C@H](Cl)[C@@H]1NC[C@H]1C#Cc1cncc2ncc(S(N)(=O)=O)nc12

| conformer | shape | relative energy (kJ/mol) |
| --- | --- | --- |
| 1 | H24-N1-C2-Cl3 -57°; N1-C2-C4-N5 47°; C16-C17-S18-N19 -172°; C17-S18-N19-H35 66° | 0.0 |
| 2 | H24-N1-C2-Cl3 -57°; N1-C2-C4-N5 48°; C16-C17-S18-N19 -124°; C17-S18-N19-H35 -104° | 4.2 |
| 3 | H24-N1-C2-Cl3 61°; N1-C2-C4-N5 -63°; C16-C17-S18-N19 167°; C17-S18-N19-H35 -65° | 7.5 |
| 4 | H24-N1-C2-Cl3 -62°; N1-C2-C4-N5 -65°; C16-C17-S18-N19 -128°; C17-S18-N19-H35 123° | 20.3 |
| 5 | H24-N1-C2-Cl3 58°; N1-C2-C4-N5 54°; C16-C17-S18-N19 -124°; C17-S18-N19-H35 -104° | 24.8 |

### N[C@H](Cl)[C@@H]1NC[C@@H]1C#Cc1cncc2ncc(S(N)(=O)=O)nc12

| conformer | shape | relative energy (kJ/mol) |
| --- | --- | --- |
| 1 | H24-N1-C2-Cl3 68°; N1-C2-C4-N5 30°; C16-C17-S18-N19 120°; C17-S18-N19-H35 -112°; hydrogen bond N1-H···O21 2.13 Å | 0.0 |
| 2 | H24-N1-C2-Cl3 -163°; N1-C2-C4-N5 -62°; C16-C17-S18-N19 118°; C17-S18-N19-H35 88°; hydrogen bond N19-H···N1 1.96 Å | 5.1 |
| 3 | H24-N1-C2-Cl3 65°; N1-C2-C4-N5 26°; C16-C17-S18-N19 -135°; C17-S18-N19-H35 -84°; hydrogen bond N1-H···O20 2.25 Å; hydrogen bond N19-H···N1 2.17 Å | 17.0 |
| 4 | H24-N1-C2-Cl3 59°; N1-C2-C4-N5 -55°; C16-C17-S18-N19 -127°; C17-S18-N19-H35 -105° | 31.1 |
| 5 | H24-N1-C2-Cl3 66°; N1-C2-C4-N5 37°; C16-C17-S18-N19 -124°; C17-S18-N19-H35 -105° | 34.4 |